Computed positions (pm) and forces (nN, ±0.014), a distorted molecule. Atoms in the order of the SMILES, hydrogens last

C=C[C@H](O/C=C/C(=O)O)C(=O)O

Energy above the relaxed shape: 1086 zJ

Positions:
C1 -0.2 222.9 -107.2
C2 12.4 83.8 -127.6
C3 -75.7 -13.5 -80.3
O4 -13.7 -129.4 -66.5
C5 66.7 -150.8 50.8
C6 92.6 -72.1 134.6
C7 184.8 -98.3 219.0
O8 232.2 -226.5 234.6
O9 219.8 -6.8 329.2
C10 -205.4 -18.9 -184.1
O11 -210.3 -99.5 -262.5
O12 -297.4 80.8 -151.3
H13 -56.7 255.9 -16.1
H14 85.3 304.4 -114.8
H15 61.4 75.2 -235.5
H16 -119.0 27.3 11.3
H17 109.4 -247.2 40.9
H18 61.1 42.0 139.1
H19 255.7 -29.8 401.8
H20 -349.6 52.0 -223.6

Forces:
C1 3.182 -0.806 5.137
C2 4.069 11.047 -8.417
C3 -7.276 3.334 0.497
O4 2.825 -6.402 3.437
C5 -7.787 -12.811 -20.637
C6 -4.393 24.193 6.939
C7 15.469 -14.506 19.377
O8 -2.795 10.641 -1.489
O9 -9.595 4.845 -19.048
C10 5.888 6.591 12.788
O11 -2.231 -6.873 -8.544
O12 3.152 -2.678 -0.773
H13 -0.119 -0.730 -1.383
H14 -2.899 -3.216 -1.951
H15 -0.549 -1.461 4.027
H16 -0.346 -0.614 0.550
H17 0.299 -1.073 0.244
H18 0.286 -4.050 -0.687
H19 6.806 -6.613 11.821
H20 -3.985 1.183 -1.891